## Computed enthalpies of homolysis (isolated molecules, 298.15 K, some bonds left out, ±0.5 kcal/mol)

### O=C(CS)SCCF

bond  radicals formed                          enthalpy of homolysis (kcal/mol)
C-S   [CH2]C(=O)SCCF + sulfanyl radical, [SH]  68.3
C-S   O=C([S])CS + [CH2]CF                     74.9
C-S   O=[C]CS + FCC[S]                         75.4
C-C   O=[C]SCCF + [CH2]S                       75.9
C-H   O=C([CH]S)SCCF + hydrogen atom, [H]      82.4
C-C   [CH2]SC(=O)CS + [CH2]F                   86.0
S-H   O=C(C[S])SCCF + hydrogen atom, [H]       87.9
C-H   O=C(CS)S[CH]CF + hydrogen atom, [H]      95.8
C-H   O=C(CS)SC[CH]F + hydrogen atom, [H]      98.4
C-F   [CH2]CSC(=O)CS + fluorine atom, [F]      111.5

### C=C(C)C1=NNCC1

bond  radicals formed                          enthalpy of homolysis (kcal/mol)
N-H   C=C(C)C1=N[N]CC1 + hydrogen atom, [H]    83.1
C-H   C=C(C)C1=NNC[CH]1 + hydrogen atom, [H]   84.3
C-H   C=C(C)C1=NN[CH]C1 + hydrogen atom, [H]   88.7
C-H   [CH2]C(=C)C1=NNCC1 + hydrogen atom, [H]  90.8
C-C   C=[C]C1=NNCC1 + methyl radical, [CH3]    93.3
C-H   [CH]=C(C)C1=NNCC1 + hydrogen atom, [H]   112.2
C-C   C=[C]C + [C]1=NNCC1                      117.5

### CC(=O)OC1CC1Br

bond  radicals formed                          enthalpy of homolysis (kcal/mol)
C-Br  CC(=O)OC1[CH]C1 + bromine atom, [Br]     76.7
C-O   acetyl radical, C[C]=O + [O]C1CC1Br      86.2
C-O   CC([O])=O + BrC1[CH]C1                   93.9
C-C   methyl radical, [CH3] + O=[C]OC1CC1Br    94.7
C-H   [CH2]C(=O)OC1CC1Br + hydrogen atom, [H]  98.4
C-H   CC(=O)OC1C[C]1Br + hydrogen atom, [H]    105.5
C-H   CC(=O)O[C]1CC1Br + hydrogen atom, [H]    105.6
C-H   CC(=O)OC1[CH]C1Br + hydrogen atom, [H]   107.6

### COC(=O)C=C=CCS

bond  radicals formed                             enthalpy of homolysis (kcal/mol)
C-S   [CH2]C=C=CC(=O)OC + sulfanyl radical, [SH]  62.4
C-C   [CH]=C=CC(=O)OC + [CH2]S                    72.7
C-C   CO[C]=O + [CH]=C=CCS                        83.0
C-H   COC(=O)C=C=C[CH]S + hydrogen atom, [H]      84.9
S-H   COC(=O)C=C=CC[S] + hydrogen atom, [H]       88.0
C-H   COC(=O)C=C=[C]CS + hydrogen atom, [H]       88.1
C-H   COC(=O)[C]=C=CCS + hydrogen atom, [H]       92.3
C-H   [CH2]OC(=O)C=C=CCS + hydrogen atom, [H]     99.3
C-O   methoxy radical, C[O] + O=[C]C=C=CCS        99.9

### C#CCC(=O)COC

bond  radicals formed                         enthalpy of homolysis (kcal/mol)
C-C   C#C[CH2] + COC[C]=O                     71.1
C-O   C#CCC([CH2])=O + methoxy radical, C[O]  77.3
C-C   C#CC[C]=O + [CH2]OC                     79.8
C-O   C#CCC(=O)C[O] + methyl radical, [CH3]   83.3
C-H   C#CCC(=O)[CH]OC + hydrogen atom, [H]    84.1
C-H   C#C[CH]C(=O)COC + hydrogen atom, [H]    84.5
C-H   C#CCC(=O)CO[CH2] + hydrogen atom, [H]   97.0
C-C   [C]#C + [CH2]C(=O)COC                   116.7
C-H   [C]#CCC(=O)COC + hydrogen atom, [H]     133.5

### N#CC1SCC1C(F)F

bond  radicals formed                         enthalpy of homolysis (kcal/mol)
C-H   N#C[C]1SCC1C(F)F + hydrogen atom, [H]   84.1
C-C   N#CC1[CH]CS1 + F[CH]F                   94.5
C-H   N#CC1S[CH]C1C(F)F + hydrogen atom, [H]  94.5
C-H   N#CC1SCC1[C](F)F + hydrogen atom, [H]   101.2
C-H   N#CC1SC[C]1C(F)F + hydrogen atom, [H]   101.3
C-C   [C]#N + FC(F)C1[CH]SC1                  110.0
C-F   N#CC1SCC1[CH]F + fluorine atom, [F]     118.5